Bonds broken and formed, computed (isolated molecules, 298.15 K, bond dissociation enthalpies in kcal/mol, ±0.5 kcal/mol)

COP(=O)(CCl)OC + O → COP(=O)(CO)OC + Cl: ΔH 5.8 kcal/mol
  broken: C-Cl in COP(=O)(CCl)OC 80.6, O-H in O 118.6
  formed: C-O in COP(=O)(CO)OC 90.4, Cl-H in Cl 103.0